# Computed proton affinities (isolated molecules, 298.15 K, from a machine-learned potential, ±0.5 kcal/mol)

## CC(=O)Nc1coc(O)n1

ion formed	atom	proton affinity (kcal/mol)
CC(=O)Nc1coc(O)[nH+]1	N	215.6
CC(=[OH+])Nc1coc(O)n1	O	214.9
CC(=O)Nc1coc([OH2+])n1	O	157.6

## CC(=O)Nc1coc(OC(C)=O)n1

ion formed	atom	proton affinity (kcal/mol)
CC(=O)Nc1coc(OC(C)=O)[nH+]1	N	220.0
CC(=O)Oc1nc(NC(C)=[OH+])co1	O	216.9

## CC(=O)Nc1coc(S)n1

ion formed	atom	proton affinity (kcal/mol)
CC(=O)Nc1coc(S)[nH+]1	N	216.5
CC(=[OH+])Nc1coc(S)n1	O	215.6
CC(=O)Nc1coc([SH2+])n1	S	174.4

## CC(=O)Nc1coc([N+](=O)[O-])n1

ion formed	atom	proton affinity (kcal/mol)
CC(=[OH+])Nc1coc([N+](=O)[O-])n1	O	203.3
CC(=O)Nc1coc([N+](=O)[O-])[nH+]1	N	199.7

## CC(=O)Nc1cocn1

ion formed	atom	proton affinity (kcal/mol)
CC(=[OH+])Nc1cocn1	O	214.3
CC(=O)Nc1coc[nH+]1	N	213.9

## CC(=O)Nc1nc(-c2ccccc2)co1

ion formed	atom	proton affinity (kcal/mol)
CC(=O)Nc1[nH+]c(-c2ccccc2)co1	N	227.2
CC(=[OH+])Nc1nc(-c2ccccc2)co1	O	216.7

## CC(=O)Nc1nc(C(F)(F)F)co1

ion formed	atom	proton affinity (kcal/mol)
CC(=O)Nc1[nH+]c(C(F)(F)F)co1	N	214.1
CC(=[OH+])Nc1nc(C(F)(F)F)co1	O	205.6

## CC(=O)Nc1nc(C(N)=O)co1

ion formed	atom	proton affinity (kcal/mol)
CC(=O)Nc1[nH+]c(C(N)=O)co1	N	220.1
CC(=[OH+])Nc1nc(C(N)=O)co1	O	208.6

## CC(=O)Nc1nc(CN)co1

ion formed	atom	proton affinity (kcal/mol)
CC(=O)Nc1[nH+]c(CN)co1	N	229.8
CC(=[OH+])Nc1nc(CN)co1	O	206.0

## CC(=O)Nc1nc(Cl)co1

ion formed	atom	proton affinity (kcal/mol)
CC(=O)Nc1[nH+]c(Cl)co1	N	218.2
CC(=[OH+])Nc1nc(Cl)co1	O	210.6

## CC(=O)Nc1nc(F)co1

ion formed	atom	proton affinity (kcal/mol)
CC(=O)Nc1[nH+]c(F)co1	N	214.2
CC(=[OH+])Nc1nc(F)co1	O	208.9

## CC(=O)Nc1nc(O)co1

ion formed	atom	proton affinity (kcal/mol)
CC(=O)Nc1[nH+]c(O)co1	N	220.4
CC(=[OH+])Nc1nc(O)co1	O	212.3